Computed isomers of C17H30N4O2 (isolated molecules, 298.15 K, machine-learned potential, ±1.4 kJ/mol)

| isomer | ΔH relative to the lowest isomer listed (kJ/mol) |
| --- | --- |
| NC(=O)[C@@H]1C[C@@H]2CCC[C@H]2[C@@H](CN[C@@H]2NC[C@@H]3NCC[C@@H]3O2)C1 | 0.0 |
| NC(=O)[C@@H]1C[C@H]2CCC[C@@H]2[C@H](CN[C@H]2NC[C@@H]3NCC[C@@H]3O2)C1 | 3.0 |
| NC(=O)[C@@H]1C[C@@H](CN[C@@H]2NC[C@H]3NCC[C@@H]3O2)[C@H]2CCC[C@H]2C1 | 9.1 |
| NC(=O)[C@@H]1C[C@H]2CCC[C@@H]2[C@H](CN[C@@H]2NC[C@H]3NCC[C@H]3O2)C1 | 17.8 |